**Electron affinities of radicals, computed (gas phase, 298.15 K, machine-learned potential, ±0.6 kcal/mol)**

radical: anion; electron affinity (kcal/mol)
CC(=O)CCc1cccc(C[NH])c1: CC(=O)CCc1cccc(C[NH-])c1; 29.7
CC(=O)[CH]Cc1cccc(CN)c1: CC(=O)[CH-]Cc1cccc(CN)c1; 47.2
[CH2]C(=O)CCc1cccc(CN)c1: [CH2-]C(=O)CCc1cccc(CN)c1; 50.5
O=C(O)[CH]C1COO1: O=C(O)[CH-]C1COO1; 60.0
[O]C(=O)CC1COO1: O=C([O-])CC1COO1; 91.0